## Reaction enthalpies from bond strengths, computed (gas phase, 298.15 K, bond dissociation enthalpies in kJ/mol, from a machine-learned potential, ±2 kJ/mol)

CC(=O)NCC1CCC1 + ammonia (N) -> acetamide (CC(N)=O) + aminomethylcyclobutane (NCC1CCC1): ΔH 25 kJ/mol
  broken: C-N in CC(=O)NCC1CCC1 402, N-H in ammonia (N) 449
  formed: C-N in acetamide (CC(N)=O) 410, N-H in aminomethylcyclobutane (NCC1CCC1) 416